Bond strengths, computed (gas phase, 298.15 K, ±0.018 eV):

C#CCN=NC:

bond,radicals formed,bond dissociation enthalpy (eV)
C-C,[C]#C + [CH2]N=NC,4.792
C-N,C#C[CH2] + CN=[N],1.747
C-N,C#CCN=[N] + [CH3] (methyl radical),2.340
C-H,[C]#CCN=NC + [H] (hydrogen atom),5.795
C-H,C#C[CH]N=NC + [H] (hydrogen atom),3.486
C-H,C#CCN=N[CH2] + [H] (hydrogen atom),3.856

C=CCCN=NC:

bond,radicals formed,bond dissociation enthalpy (eV)
C-C,[CH]=C (vinyl radical) + [CH2]CN=NC,4.368
C-C,[CH2]C=C (allyl radical) + [CH2]N=NC,2.739
C-N,[CH2]CC=C + CN=[N],2.354
C-N,C=CCCN=[N] + [CH3] (methyl radical),2.315
C-H,[CH]=CCCN=NC + [H] (hydrogen atom),4.829
C-H,C=[C]CCN=NC + [H] (hydrogen atom),4.686
C-H,C=C[CH]CN=NC + [H] (hydrogen atom),3.735
C-H,C=CC[CH]N=NC + [H] (hydrogen atom),3.700
C-H,[CH2]N=NCCC=C + [H] (hydrogen atom),3.867

CN=NC:

bond,radicals formed,bond dissociation enthalpy (eV)
C-N,[CH3] (methyl radical) + CN=[N],2.320
C-H,[CH2]N=NC + [H] (hydrogen atom),3.860

CN=NCBr:

bond,radicals formed,bond dissociation enthalpy (eV)
C-N,[CH3] (methyl radical) + [N]=NCBr,2.361
C-N,CN=[N] + [CH2]Br,2.231
C-Br,[CH2]N=NC + [Br] (bromine atom),2.451
C-H,[CH2]N=NCBr + [H] (hydrogen atom),3.751
C-H,CN=N[CH]Br + [H] (hydrogen atom),3.671

CN=NCC(=O)O:

bond,radicals formed,bond dissociation enthalpy (eV)
C-N,[CH3] (methyl radical) + [N]=NCC(=O)O,2.403
C-N,CN=[N] + [CH2]C(=O)O,2.037
C-C,[CH2]N=NC + O=[C]O,3.367
C-O,CN=NC[C]=O + [OH] (hydroxyl radical),4.701
C-H,[CH2]N=NCC(=O)O + [H] (hydrogen atom),3.836
C-H,CN=N[CH]C(=O)O + [H] (hydrogen atom),3.692
O-H,CN=NCC([O])=O + [H] (hydrogen atom),4.784